Geometry (calculated, gas phase, Å, at the energy minimum):

28
C8H15NO4
C -2.025 0.989 -1.120
H -1.632 0.013 0.701
H -0.173 -3.059 -1.408
C -0.283 -1.978 -1.446
H -1.946 -2.138 -0.077
H -2.397 -1.477 -1.644
C -1.615 -1.492 -0.887
O 1.716 -1.163 2.007
C 0.842 -0.050 2.052
H 2.742 0.189 0.811
H 1.613 -1.335 -0.947
H -1.946 0.908 -2.215
H 1.180 0.578 2.874
H -0.157 -1.644 -2.479
O 0.515 0.794 -1.612
O 2.278 0.932 0.402
N 0.680 -1.328 -0.550
O -2.681 1.863 -0.607
H -0.723 2.089 1.311
H -0.186 -0.358 2.259
H 1.382 -1.703 1.274
H 1.433 1.080 -1.519
C 0.315 2.149 0.989
C 0.227 0.059 -0.429
C 0.903 0.770 0.763
C -1.309 -0.082 -0.333
H 0.897 2.658 1.754
H 0.349 2.736 0.074
SMILES: C[C@@](O)(CO)[C@@]1(O)NCC[C@@H]1C=O

28
C8H15NO4
N -1.133 -0.872 -0.498
H -3.020 0.062 -0.437
C -2.198 -0.059 -1.139
H 0.487 1.947 -0.940
C -0.322 1.329 -0.549
C 0.578 -0.883 1.840
H -1.000 -1.762 1.253
H -1.028 -1.754 -0.982
H -2.224 2.122 -1.265
H 3.140 -0.215 1.121
H 0.068 0.007 2.211
H 0.177 2.133 1.469
C -1.550 1.291 -1.459
O -0.281 -2.006 1.859
O 1.611 -1.927 -0.035
C 2.374 0.255 0.507
H 2.777 0.420 -0.490
O 0.720 -0.291 -1.883
H 1.402 -1.107 2.516
H -2.576 -0.546 -2.036
C 0.133 -0.144 -0.599
O -1.803 1.965 1.235
H 1.062 -2.578 0.424
H 2.124 1.221 0.943
H -1.221 1.325 -2.494
C 1.162 -0.654 0.444
C -0.672 1.838 0.829
H 1.213 -1.120 -1.843
SMILES: C[C@@](O)(CO)[C@@]1(O)NCC[C@H]1C=O

28
C8H15NO4
H 0.032 0.788 2.716
O -0.229 2.486 1.682
C -0.396 1.299 1.841
O -1.148 -1.107 -0.879
H 1.125 -2.095 -1.527
C 0.669 -1.972 1.244
C 1.763 -1.436 -0.934
H 1.587 -2.489 1.515
C -1.314 1.691 -1.215
H 2.440 0.402 0.244
H -1.839 1.413 -2.126
H 0.635 1.529 -0.667
H -1.084 2.752 -1.262
N -0.043 0.931 -1.130
H -0.872 -1.122 -1.800
O 2.342 -0.410 -1.721
H 1.608 0.133 -2.042
C -1.207 0.455 0.881
C -2.143 1.326 0.037
H -1.727 -0.327 1.434
H -0.036 -2.681 0.815
H 2.591 -2.028 -0.547
C 0.986 -0.867 0.254
H 0.237 -1.557 2.153
H -3.025 0.756 -0.239
H -2.448 2.214 0.584
O 1.811 0.090 0.906
C -0.313 -0.173 -0.216
SMILES: C[C@@](O)(CO)[C@]1(O)NCC[C@@H]1C=O

31
C10H7ClF5N5O3
C 2.164 -0.451 0.687
C -2.770 -0.017 2.473
H -2.559 -4.446 0.075
H -2.510 1.200 -0.459
H -0.283 -0.535 1.629
C -2.145 -3.459 -0.032
H -3.520 0.687 2.825
N -0.059 1.885 -2.062
N 1.262 1.853 -2.146
N -1.877 -2.599 0.893
H 3.216 -0.487 0.422
F 1.684 -1.720 0.719
F 5.240 1.576 -2.120
C 3.959 1.819 -2.319
N -0.692 1.211 -1.139
C -1.380 -1.549 0.153
O -1.860 -3.051 -1.267
H -2.070 -0.232 3.275
C 1.349 0.374 -0.271
C -0.030 0.463 -0.238
C 1.938 1.125 -1.279
N -1.342 -1.762 -1.133
C -0.889 -0.271 0.765
F 3.635 1.432 -3.536
O 3.295 1.091 -1.354
Cl -1.245 2.136 1.910
F 3.744 3.112 -2.196
O -2.989 0.900 0.333
C -2.060 0.601 1.293
F 2.050 0.054 1.939
H -3.256 -0.938 2.162
SMILES: C[C@@](O)(Cl)[C@@H](c1ncon1)c1nnnc(OC(F)(F)F)c1C(F)F

31
C10H7ClF5N5O3
C 0.008 0.272 -0.096
F 3.637 0.737 -3.515
H -1.964 -1.471 -0.862
N -1.446 2.214 2.130
H -1.885 -2.499 0.588
H -1.292 3.911 3.411
F 0.559 -2.697 0.168
N 1.086 1.046 -2.436
O -2.930 0.601 0.403
C -0.703 -0.030 1.206
H 2.335 -2.234 -0.594
C -0.937 2.961 3.052
H -3.439 -1.837 0.040
C -0.573 1.147 2.124
N 0.402 1.241 2.980
C 1.484 -0.068 -1.860
Cl -2.832 -0.793 2.654
F 2.033 -1.479 1.220
F 2.123 -0.321 -4.620
O 0.163 2.469 3.609
H -2.716 1.440 0.841
C 0.990 -0.535 -0.647
H -0.228 -0.876 1.694
O 2.437 -0.828 -2.466
C -2.374 -1.644 0.133
N 0.174 1.794 -1.824
N -0.358 1.425 -0.690
C -2.195 -0.402 0.972
C 3.009 -0.414 -3.649
F 3.887 -1.347 -3.960
C 1.543 -1.780 -0.006
SMILES: C[C@@](O)(Cl)[C@H](c1ncon1)c1nnnc(OC(F)(F)F)c1C(F)F

37
C11H18BrN3O3S
C 0.982 1.524 1.165
C 0.014 -3.091 -1.465
H -1.695 1.552 -0.582
H -0.650 -2.837 0.519
Br 2.455 0.259 3.363
H -1.784 -2.239 -0.690
H 0.723 -1.240 -2.786
H -0.657 -4.964 -0.685
H -0.407 -0.258 -1.079
O -1.064 4.173 1.263
C -0.642 -4.452 -1.646
H -1.926 -0.297 0.978
H -0.842 3.652 2.049
H 3.263 2.930 -0.522
C 2.203 1.249 1.801
C 0.184 2.666 -0.788
C -0.836 -0.224 1.032
H -2.592 2.960 1.043
H -0.522 -0.772 1.925
H 0.229 2.182 -1.764
H -0.081 -5.057 -2.358
H 1.848 -3.676 -1.675
H -0.704 1.235 3.163
N 2.666 2.418 0.099
C -0.728 -2.273 -0.416
C -0.481 1.248 1.221
O -1.097 1.718 2.430
S -0.007 -2.306 -3.129
C 1.328 2.276 0.079
H 0.885 -0.898 -0.071
N -1.836 3.290 0.451
O 1.338 -3.224 -0.997
H -1.664 -4.348 -2.009
H 0.097 3.741 -0.934
C -0.198 -0.865 -0.195
C -1.031 2.154 0.039
N 3.230 1.796 1.169
SMILES: C[C@@](O)(S)CCC[C@@]1(O)c2c(Br)n[nH]c2C[C@@H]1NO